# Bond lengths and angles, calculated (isolated molecules, atoms numbered as in the SMILES, hydrogens last)

## CC(=O)Nc1cccc(/C=C/C#N)c1

bond	length (Å)
C1-C2	1.509
C2=O3	1.215
C2-N4	1.372
N4-C5	1.404
C5:C6	1.400
C6:C7	1.384
C7:C8	1.390
C8:C9	1.395
C9-C10	1.463
C10=C11	1.343
C11-C12	1.427
C12#N13	1.159
C9:C14	1.400
C14:C5	1.390
C1-H15	1.088
C1-H16	1.089
C1-H17	1.085
N4-H18	1.004
C6-H19	1.083
C7-H20	1.080
C8-H21	1.081
C10-H22	1.083
C11-H23	1.080
C14-H24	1.076

angle	value (degrees)
C1-C2-O3	122.3
C1-C2-N4	113.9
O3-C2-N4	123.8
C2-N4-C5	128.5
N4-C5-C6	117.0
N4-C5-C14	123.1
C6-C5-C14	119.9
C5-C6-C7	120.2
C6-C7-C8	120.1
C7-C8-C9	120.0
C8-C9-C10	118.3
C8-C9-C14	120.0
C10-C9-C14	121.7
C9-C10-C11	126.0

## CC(=O)NC[C@H](CF)N=O

bond	length (Å)
C1-C2	1.507
C2=O3	1.221
C2-N4	1.357
N4-C5	1.446
C5-C6	1.517
C6-C7	1.510
C7-F8	1.388
C6-N9	1.496
N9=O10	1.206
C1-H11	1.088
C1-H12	1.086
C1-H13	1.088
N4-H14	1.003
C5-H15	1.089
C5-H16	1.086
C6-H17	1.094
C7-H18	1.088
C7-H19	1.088

angle	value (degrees)
C1-C2-O3	122.4
C1-C2-N4	116.0
O3-C2-N4	121.6
C2-N4-C5	120.4
N4-C5-C6	112.5
C5-C6-C7	113.3
C5-C6-N9	114.6
C7-C6-N9	106.4
C6-C7-F8	109.2
C6-N9-O10	114.3

## c1cc([C@H]2CCO2)ccn1

bond	length (Å)
C1:C2	1.392
C2:C3	1.388
C3-C4	1.496
C4-C5	1.543
C5-C6	1.532
C6-O7	1.446
C3:C8	1.393
C8:C9	1.387
C9:N10	1.337
N10:C1	1.334
O7-C4	1.440
C1-H11	1.083
C2-H12	1.080
C4-H13	1.093
C5-H14	1.085
C5-H15	1.086
C6-H16	1.090
C6-H17	1.088
C8-H18	1.082
C9-H19	1.082

angle	value (degrees)
C2-C1-N10	124.1
C1-C2-C3	118.7
C2-C3-C4	121.8
C2-C3-C8	117.8
C4-C3-C8	120.3
C3-C4-C5	117.0
C3-C4-O7	113.6
C5-C4-O7	91.4
C4-C5-C6	84.7
C5-C6-O7	91.6
C6-O7-C4	91.7
C3-C8-C9	119.0
C8-C9-N10	123.8
C9-N10-C1	116.6

## C#C[C@H]1C[C@H]2CN[C@H]2C[C@@H]1C(=O)OC

bond	length (Å)
C1#C2	1.206
C2-C3	1.463
C3-C4	1.533
C4-C5	1.526
C5-C6	1.541
C6-N7	1.483
N7-C8	1.482
C8-C9	1.511
C9-C10	1.529
C10-C11	1.508
C11=O12	1.206
C11-O13	1.340
O13-C14	1.432
C10-C3	1.539
C8-C5	1.545
C1-H15	1.061
C3-H16	1.094
C4-H17	1.090
C4-H18	1.091
C5-H19	1.088
C6-H20	1.093
C6-H21	1.090
N7-H22	1.012
C8-H23	1.096
C9-H24	1.093
C9-H25	1.093
C10-H26	1.089
C14-H27	1.087
C14-H28	1.084
C14-H29	1.087

angle	value (degrees)
C1-C2-C3	177.9
C2-C3-C4	110.3
C2-C3-C10	110.9
C4-C3-C10	109.1
C3-C4-C5	112.7
C4-C5-C6	112.0
C4-C5-C8	113.2
C6-C5-C8	84.8
C5-C6-N7	88.0
C6-N7-C8	89.2
N7-C8-C9	117.5
N7-C8-C5	87.9
C9-C8-C5	119.3
C8-C9-C10	112.9

## C#CCCN=C=O

bond	length (Å)
C1#C2	1.205
C2-C3	1.460
C3-C4	1.528
C4-N5	1.443
N5=C6	1.206
C6=O7	1.169
C1-H8	1.062
C3-H9	1.091
C3-H10	1.090
C4-H11	1.087
C4-H12	1.090

angle	value (degrees)
C1-C2-C3	176.7
C2-C3-C4	111.5
C3-C4-N5	112.1
C4-N5-C6	134.1
N5-C6-O7	172.0

## C#CC/C=N/C(=O)CC1CCC1

bond	length (Å)
C1#C2	1.204
C2-C3	1.462
C3-C4	1.500
C4=N5	1.269
N5-C6	1.421
C6=O7	1.208
C6-C8	1.505
C8-C9	1.509
C9-C10	1.545
C10-C11	1.545
C11-C12	1.544
C12-C9	1.545
C1-H13	1.061
C3-H14	1.093
C3-H15	1.088
C4-H16	1.092
C8-H17	1.094
C8-H18	1.094
C9-H19	1.090
C10-H20	1.088
C10-H21	1.091
C11-H22	1.089
C11-H23	1.087
C12-H24	1.087
C12-H25	1.092

angle	value (degrees)
C1-C2-C3	178.2
C2-C3-C4	111.4
C3-C4-N5	121.1
C4-N5-C6	116.1
N5-C6-O7	122.3
N5-C6-C8	113.3
O7-C6-C8	124.4
C6-C8-C9	112.9
C8-C9-C10	118.3
C8-C9-C12	118.5
C10-C9-C12	88.2
C9-C10-C11	88.2
C10-C11-C12	88.2
C11-C12-C9	88.3